Geometry and vibrations (computed, gas phase, Å, at the energy minimum)

CC(C)NC(=O)NC1CC1, C7H14N2O:

Frequencies (harmonic, cm-1): 44, 66, 102, 110, 135, 212, 237, 274, 304, 361, 396, 417, 467, 468, 541, 587, 669, 779, 786, 847, 854, 876, 934, 938, 962, 968, 1035, 1055, 1083, 1087, 1142, 1167, 1192, 1206, 1211, 1220, 1251, 1302, 1366, 1392, 1405, 1409, 1423, 1448, 1465, 1492, 1496, 1505, 1511, 1517, 1557, 1760, 3029, 3031, 3086, 3103, 3115, 3126, 3131, 3133, 3147, 3159, 3240, 3255, 3616, 3620
Zero-point energy: 555.2 kJ/mol
Entropy at 298.15 K (vibrations below 60 cm^-1 counted as 60): 435.0 J/(mol K)
Rotational constants (GHz): 2.202, 0.768, 0.651

24
C7H14N2O
C 1.964 -1.858 -0.377
C 0.700 -1.517 -1.154
C 1.013 -0.963 -2.532
N -0.122 -0.550 -0.440
C -0.845 -0.943 0.650
O -1.023 -2.111 0.952
N -1.376 0.088 1.405
C -1.511 1.421 0.917
C -1.506 2.516 1.935
C -0.319 2.338 1.031
H 1.708 -2.248 0.605
H 2.550 -2.610 -0.907
H 2.585 -0.968 -0.254
H 0.093 -2.416 -1.247
H 1.616 -1.672 -3.097
H 1.582 -0.034 -2.453
H 0.099 -0.761 -3.088
H 0.159 0.415 -0.481
H -2.085 -0.245 2.037
H -2.147 1.560 0.050
H -2.154 3.361 1.764
H -1.388 2.219 2.966
H -0.162 3.065 0.249
H 0.571 1.915 1.470

OC[C@@H](COC(F)(F)F)Oc1ccccc1, C10H11F3O3:

Frequencies (harmonic, cm-1): 13, 27, 37, 72, 94, 111, 132, 199, 219, 249, 269, 290, 374, 397, 420, 439, 459, 504, 517, 557, 620, 625, 637, 677, 692, 704, 764, 825, 835, 883, 898, 904, 968, 980, 999, 1014, 1023, 1048, 1088, 1095, 1106, 1142, 1153, 1172, 1197, 1198, 1241, 1265, 1269, 1282, 1311, 1327, 1348, 1361, 1381, 1405, 1434, 1448, 1492, 1505, 1529, 1532, 1638, 1652, 3039, 3057, 3080, 3124, 3142, 3187, 3193, 3205, 3211, 3216, 3829
Zero-point energy: 540.3 kJ/mol
Entropy at 298.15 K (vibrations below 60 cm^-1 counted as 60): 512.2 J/(mol K)
Rotational constants (GHz): 0.816, 0.277, 0.224

27
C10H11F3O3
O -1.924 -1.802 -2.073
C -0.629 -1.301 -2.329
C -0.132 -0.428 -1.193
C -1.020 0.783 -0.973
O -0.720 1.682 -2.054
C -1.446 2.806 -2.077
F -2.757 2.570 -2.176
F -1.070 3.520 -3.122
F -1.272 3.548 -0.976
O -0.163 -1.252 -0.037
C 0.581 -0.899 1.056
C 1.407 0.219 1.126
C 2.124 0.462 2.297
C 2.026 -0.391 3.385
C 1.195 -1.507 3.302
C 0.475 -1.761 2.147
H -1.873 -2.317 -1.264
H -0.692 -0.706 -3.237
H 0.085 -2.111 -2.487
H 0.889 -0.105 -1.415
H -0.801 1.265 -0.022
H -2.067 0.487 -1.013
H 1.503 0.904 0.297
H 2.762 1.333 2.348
H 2.585 -0.193 4.287
H 1.107 -2.183 4.141
H -0.172 -2.623 2.064

CSC1=CCC1, C5H8S:

Frequencies (harmonic, cm-1): 95, 170, 172, 215, 353, 412, 513, 742, 744, 856, 887, 919, 954, 978, 990, 1040, 1097, 1151, 1180, 1208, 1230, 1285, 1355, 1473, 1475, 1490, 1495, 1605, 3047, 3054, 3066, 3102, 3123, 3135, 3155, 3210
Zero-point energy: 304.9 kJ/mol
Entropy at 298.15 K (vibrations below 60 cm^-1 counted as 60): 341.7 J/(mol K)
Rotational constants (GHz): 7.089, 1.910, 1.549

14
C5H8S
C -1.237 -0.203 -2.222
S -1.126 1.171 -1.067
C -0.108 0.433 0.121
C 0.492 -0.763 0.278
C 1.115 -0.381 1.605
C 0.419 1.005 1.419
H -1.874 0.117 -3.042
H -1.679 -1.069 -1.735
H -0.250 -0.454 -2.604
H 0.522 -1.664 -0.316
H 0.765 -0.944 2.470
H 2.203 -0.338 1.621
H -0.341 1.242 2.162
H 1.098 1.849 1.310

C[C@@H]1[C@H]2C[C@@H]3NCS[C@@H]3[C@@H]2C[C@@H]1C, C11H19NS:

Frequencies (harmonic, cm-1): 44, 88, 98, 183, 216, 234, 256, 279, 299, 316, 358, 410, 435, 477, 503, 527, 564, 600, 637, 684, 697, 765, 797, 817, 838, 856, 884, 913, 925, 946, 979, 993, 1023, 1034, 1058, 1063, 1071, 1116, 1132, 1138, 1144, 1161, 1179, 1186, 1193, 1222, 1236, 1253, 1268, 1284, 1291, 1300, 1303, 1316, 1323, 1361, 1367, 1369, 1378, 1397, 1409, 1417, 1426, 1482, 1495, 1496, 1500, 1502, 1505, 1513, 1515, 2968, 2987, 3006, 3028, 3032, 3040, 3043, 3044, 3072, 3081, 3095, 3098, 3101, 3102, 3108, 3110, 3113, 3144, 3514
Zero-point energy: 758.0 kJ/mol
Entropy at 298.15 K (vibrations below 60 cm^-1 counted as 60): 446.7 J/(mol K)
Rotational constants (GHz): 1.258, 0.528, 0.457

32
C11H19NS
C -0.377 -1.213 -2.517
C 0.474 -1.051 -1.269
C -0.240 -0.442 -0.076
C -1.231 -1.168 0.820
C -1.079 -0.481 2.211
N -2.241 0.327 2.559
C -2.149 1.566 1.832
S -0.397 2.132 1.925
C 0.212 0.427 2.099
C 0.906 -0.137 0.868
C 1.903 0.579 -0.024
C 1.730 -0.121 -1.410
C 1.619 0.915 -2.522
H -1.205 -1.896 -2.322
H 0.199 -1.620 -3.348
H -0.800 -0.261 -2.836
H 0.829 -2.042 -0.966
H -0.668 0.519 -0.389
H -2.268 -1.121 0.492
H -0.953 -2.221 0.902
H -0.946 -1.228 2.992
H -2.204 0.535 3.550
H -2.418 1.406 0.789
H -2.793 2.329 2.259
H 0.818 0.382 3.002
H 1.334 -1.103 1.173
H 1.621 1.631 -0.108
H 2.930 0.535 0.336
H 2.601 -0.745 -1.619
H 0.752 1.560 -2.370
H 1.533 0.455 -3.506
H 2.504 1.552 -2.525

C[C@@H]1[C@H]2C[C@H]3NCS[C@@H]3[C@H]2C[C@@H]1C, C11H19NS:

Frequencies (harmonic, cm-1): 46, 93, 136, 161, 206, 224, 240, 249, 269, 287, 349, 368, 444, 457, 473, 505, 551, 598, 610, 675, 707, 769, 809, 844, 856, 900, 906, 920, 941, 967, 992, 1003, 1020, 1036, 1055, 1064, 1101, 1108, 1111, 1133, 1144, 1146, 1176, 1181, 1201, 1225, 1236, 1268, 1286, 1288, 1293, 1305, 1312, 1322, 1333, 1347, 1352, 1379, 1385, 1395, 1401, 1415, 1418, 1483, 1495, 1501, 1503, 1503, 1506, 1508, 1518, 2992, 2998, 3014, 3030, 3031, 3033, 3034, 3045, 3047, 3066, 3084, 3095, 3101, 3105, 3107, 3112, 3116, 3151, 3495
Zero-point energy: 757.6 kJ/mol
Entropy at 298.15 K (vibrations below 60 cm^-1 counted as 60): 450.1 J/(mol K)
Rotational constants (GHz): 1.503, 0.452, 0.373

32
C11H19NS
C 1.320 0.604 -2.672
C 1.157 0.489 -1.167
C -0.246 0.067 -0.723
C -0.566 -1.449 -0.768
C -1.294 -1.637 0.551
N -1.510 -2.937 1.152
C -2.006 -2.653 2.484
S -1.232 -1.045 3.108
C -0.444 -0.806 1.505
C -0.345 0.526 0.781
C 0.913 1.371 1.039
C 1.429 1.765 -0.352
C 0.702 2.994 -0.886
H 1.146 -0.359 -3.154
H 0.607 1.315 -3.090
H 2.324 0.934 -2.940
H 1.858 -0.270 -0.800
H -0.984 0.607 -1.320
H 0.357 -2.037 -0.775
H -1.158 -1.735 -1.634
H -2.274 -1.152 0.482
H -0.618 -3.414 1.224
H -1.777 -3.459 3.173
H -3.080 -2.488 2.453
H 0.556 -1.252 1.539
H -1.256 1.102 0.950
H 0.714 2.237 1.670
H 1.663 0.761 1.548
H 2.500 1.978 -0.327
H 0.875 3.847 -0.230
H -0.376 2.831 -0.936
H 1.045 3.266 -1.884

CC(C)(C)[C@@H]1CC[C@]1(C)F, C9H17F:

Frequencies (harmonic, cm-1): 100, 123, 176, 223, 244, 260, 268, 282, 296, 304, 330, 354, 390, 392, 434, 486, 564, 637, 720, 756, 856, 918, 926, 940, 951, 954, 964, 968, 973, 1022, 1045, 1058, 1111, 1171, 1195, 1213, 1228, 1237, 1260, 1275, 1281, 1306, 1322, 1374, 1400, 1402, 1415, 1430, 1478, 1487, 1490, 1493, 1497, 1500, 1506, 1514, 1518, 1531, 3024, 3027, 3034, 3038, 3040, 3074, 3079, 3094, 3098, 3101, 3105, 3123, 3126, 3128, 3134, 3137, 3144
Zero-point energy: 640.3 kJ/mol
Entropy at 298.15 K (vibrations below 60 cm^-1 counted as 60): 417.6 J/(mol K)
Rotational constants (GHz): 1.929, 1.080, 0.957

27
C9H17F
C -1.530 0.170 -1.286
C -0.167 -0.487 -1.060
C 0.847 0.097 -2.044
C -0.295 -1.988 -1.327
C 0.364 -0.315 0.369
C -0.609 -0.698 1.519
C -0.828 0.802 1.822
C 0.427 1.103 1.000
C 1.670 1.341 1.817
F 0.292 2.182 0.128
H -1.867 -0.038 -2.303
H -2.285 -0.227 -0.606
H -1.479 1.249 -1.161
H 1.822 -0.377 -1.918
H 0.520 -0.079 -3.070
H 0.964 1.169 -1.901
H -0.628 -2.160 -2.351
H -1.017 -2.455 -0.656
H 0.665 -2.489 -1.195
H 1.330 -0.823 0.416
H -0.107 -1.223 2.329
H -1.493 -1.263 1.233
H -1.713 1.188 1.322
H -0.820 1.125 2.861
H 1.583 2.278 2.365
H 2.542 1.388 1.166
H 1.812 0.530 2.532